Enthalpies of isomers (calculated, gas phase, 298.15 K)

C5H7F4NO (±0.2 kcal/mol):

isomer: enthalpy above the lowest of these (kcal/mol)
CO/C(CC(F)(F)F)=N/CF: 0.0
CO/C(CC(F)(F)F)=N\CF: 4.5

C5H12O6S2 (±0.6 kcal/mol):

C[C@H](CCS(C)(=O)=O)OS(=O)(=O)O: 0.0
CS(=O)(=O)CCCCOS(=O)(=O)O: 3.3
CS(=O)(=O)C[C@H](O)[C@H](O)S(C)(=O)=O: 17.1
CO[C@](O)(CS(C)(=O)=O)S(C)(=O)=O: 25.4